**Tautomers (calculated, gas phase, 298.15 K, machine-learned potential, ±0.4 kcal/mol)**

tautomer A,tautomer B,ΔH (A to B) (kcal/mol),ΔG (A to B) (kcal/mol)
CC(O)=NC1CCCN1,CC(=O)NC1CCCN1,-9.7,-10.8
C=C(O)NC1CCCN1,CC(=O)NC1CCCN1,-23.5,-25.2
C#CC=CN,C#CCC=N,4.8,4.8
CCC=C(O)OCC,CCCC(=O)OCC,-25.6,-25.3